Geometry and vibrations, calculated (gas phase, Å, at the energy minimum):

C#CC/C=C/CNC(C)=O, C8H11NO:

21
C#CC/C=C/CNC(C)=O C8H11NO
C -1.164 -2.643 1.506
H -0.652 0.267 -1.958
O 0.285 2.337 -2.457
C -0.601 -0.757 -0.073
C -1.922 -1.701 2.324
H -1.829 -3.449 1.186
H 0.557 -1.011 -1.849
C 0.067 -0.209 -1.293
C 2.102 2.995 -1.055
H 0.073 -2.721 -0.307
C -0.509 -2.033 0.297
C 1.050 2.037 -1.558
H -0.400 -3.117 2.127
H 1.615 3.929 -0.785
H 1.675 0.642 -0.201
H -1.176 -0.061 0.527
C -2.545 -0.917 2.994
H 2.657 2.615 -0.201
H -3.099 -0.233 3.587
H 2.793 3.204 -1.868
N 1.022 0.825 -0.941

Harmonic vibrations (cm^-1): 11, 40, 48, 62, 117, 155, 221, 227, 284, 322, 338, 437, 441, 485, 618, 633, 647, 656, 676, 772, 855, 909, 965, 996, 1004, 1021, 1059, 1070, 1108, 1143, 1241, 1246, 1272, 1311, 1334, 1361, 1393, 1408, 1474, 1480, 1495, 1508, 1553, 1728, 1749, 2181, 3034, 3038, 3058, 3065, 3109, 3143, 3147, 3150, 3165, 3464, 3656
Zero-point energy: 108.8 kcal/mol
Entropy at 298.15 K (vibrations below 60 cm^-1 counted as 60): 453.5 J/(mol K)
Rotational constants (GHz): 2.832, 0.486, 0.455

COC(=S)C[Si](C)(C)C, C6H14OSSi:

23
COC(=S)C[Si](C)(C)C C6H14OSSi
C -0.441 0.370 1.232
H -1.923 -2.969 -0.379
H -0.240 -0.019 2.229
H 1.283 3.943 0.410
C -1.921 -2.089 0.265
H 1.199 -2.976 -0.292
H -2.006 -2.433 1.296
Si -0.363 -1.091 0.016
H -1.137 0.215 -1.944
C 0.558 1.410 0.886
H 2.050 -1.539 0.290
C 0.858 3.370 -0.410
H 1.666 2.940 -0.998
H 0.624 0.168 -1.873
H -2.810 -1.502 0.032
H 0.212 3.987 -1.025
C 1.138 -2.127 0.391
C -0.280 -0.423 -1.723
O 0.011 2.335 0.095
H -1.445 0.796 1.196
H -0.269 -1.239 -2.447
S 2.131 1.389 1.343
H 1.105 -2.515 1.410

Harmonic vibrations (cm^-1): 24, 60, 88, 146, 157, 166, 167, 179, 185, 208, 218, 220, 259, 294, 377, 529, 591, 641, 679, 685, 692, 711, 719, 750, 787, 818, 868, 875, 875, 1017, 1115, 1149, 1180, 1203, 1261, 1290, 1291, 1297, 1321, 1451, 1455, 1458, 1460, 1467, 1471, 1476, 1483, 1488, 1501, 3028, 3028, 3029, 3055, 3056, 3110, 3110, 3112, 3113, 3116, 3121, 3128, 3139, 3174
Zero-point energy: 118.8 kcal/mol
Entropy at 298.15 K (vibrations below 60 cm^-1 counted as 60): 476.4 J/(mol K)
Rotational constants (GHz): 1.762, 0.734, 0.636

F[C@@]12CCS[C@@H]1S[C@@H](/C=N/[C@H]1CC[C@@H]3CCCC[C@@H]31)C[C@H]2Cl, C17H25ClFNS2:

47
F[C@@]12CCS[C@@H]1S[C@@H](/C=N/[C@H]1CC[C@@H]3CCCC[C@@H]31)C[C@H]2Cl C17H25ClFNS2
H -2.372 1.744 -1.227
H -3.776 0.584 -4.787
H 3.804 0.845 4.513
H -0.112 0.828 2.135
H 3.384 -2.180 4.446
H -0.180 -2.216 -0.577
H -0.786 -3.284 -2.710
H 1.926 -0.640 1.540
H 4.922 -1.315 4.642
C 0.161 -1.725 -1.491
H 0.262 0.290 -2.245
H -1.714 1.518 -2.838
S 3.128 1.414 1.357
C -2.340 1.052 -2.070
C 3.935 -1.278 4.190
C -3.685 -0.053 -3.906
C 1.316 1.451 3.602
H -1.582 -0.229 -4.384
C 2.667 -0.134 2.160
Cl 0.257 1.501 5.039
C -1.731 -0.274 -1.632
C -2.389 -0.864 -4.006
C -3.738 0.806 -2.627
H 2.736 -0.094 5.579
C 3.158 -0.032 4.578
C 0.910 1.343 -0.148
C 2.056 0.113 3.550
H -4.322 0.292 -1.860
H 2.048 2.240 3.752
C 0.505 1.701 2.341
S 4.136 -1.175 2.384
H -2.766 -2.069 -2.286
H 1.336 1.741 -1.075
C -0.217 -0.250 -1.413
H -4.250 1.748 -2.826
H -4.540 -0.731 -3.926
F 1.143 -0.919 3.746
H -0.100 -1.948 -3.619
H -0.160 2.546 2.506
H 1.500 3.060 0.959
H 1.235 -1.885 -1.583
C -0.638 -2.205 -2.703
C -1.967 -1.421 -2.654
H -2.177 -0.557 -0.674
N 0.125 0.348 -0.141
C 1.396 1.987 1.120
H -2.504 -1.673 -4.730

Harmonic vibrations (cm^-1): 13, 23, 31, 38, 57, 66, 123, 140, 165, 172, 178, 190, 203, 231, 244, 261, 271, 280, 304, 343, 357, 383, 409, 416, 421, 443, 479, 499, 522, 532, 545, 571, 618, 630, 671, 703, 720, 739, 768, 780, 790, 833, 859, 862, 868, 894, 901, 919, 943, 951, 959, 963, 971, 995, 997, 1002, 1028, 1040, 1052, 1069, 1078, 1092, 1097, 1118, 1124, 1128, 1134, 1140, 1154, 1154, 1200, 1203, 1206, 1210, 1216, 1230, 1242, 1251, 1255, 1268, 1284, 1284, 1292, 1313, 1321, 1322, 1331, 1334, 1340, 1342, 1356, 1359, 1362, 1371, 1374, 1377, 1387, 1397, 1398, 1420, 1471, 1489, 1495, 1495, 1496, 1507, 1508, 1509, 1518, 1707, 2940, 3011, 3021, 3023, 3025, 3029, 3033, 3040, 3042, 3046, 3061, 3066, 3070, 3074, 3074, 3076, 3078, 3082, 3092, 3098, 3106, 3112, 3124, 3132, 3143
Zero-point energy: 251.2 kcal/mol
Entropy at 298.15 K (vibrations below 60 cm^-1 counted as 60): 627.1 J/(mol K)
Rotational constants (GHz): 0.412, 0.109, 0.098